A relaxed molecule: calculated positions (Å); atoms in the order of the SMILES, hydrogens last

Cc1ccc(/C=[O+]\[O-])cc1:

atom x y z
C1 2.617 -0.157 1.311
C2 1.291 -0.042 0.620
C3 1.146 0.789 -0.497
C4 -0.066 0.887 -1.149
C5 -1.184 0.154 -0.704
C6 -2.385 0.345 -1.458
O7 -3.540 -0.176 -1.292
O8 -3.739 -1.052 -0.274
C9 -1.044 -0.684 0.415
C10 0.185 -0.766 1.058
H11 3.274 -0.838 0.767
H12 2.501 -0.542 2.322
H13 3.116 0.808 1.364
H14 1.992 1.364 -0.848
H15 -0.165 1.538 -2.008
H16 -2.386 1.019 -2.306
H17 -1.899 -1.241 0.754
H18 0.282 -1.409 1.923

Angles: C1–C2–C3 120°, C1–C2–C10 121°, C3–C2–C10 119°, C2–C3–C4 121°, C3–C4–C5 121°, C4–C5–C6 115°, C4–C5–C9 119°, C6–C5–C9 126°, C5–C6–O7 129°, C6–O7–O8 120°, C5–C9–C10 119°, C2–C10–C9 122°